## Bond lengths and angles (computed, isolated molecules, atoms numbered as in the SMILES, hydrogens last)

### NCc1cscc1F

| bond | length (Å) |
| --- | --- |
| N1-C2 | 1.461 |
| C2-C3 | 1.502 |
| C3:C4 | 1.366 |
| C4:S5 | 1.713 |
| S5:C6 | 1.712 |
| C6:C7 | 1.358 |
| C7-F8 | 1.341 |
| C7:C3 | 1.422 |
| N1-H9 | 1.012 |
| N1-H10 | 1.012 |
| C2-H11 | 1.089 |
| C2-H12 | 1.090 |
| C4-H13 | 1.077 |
| C6-H14 | 1.075 |

| angle | value (degrees) |
| --- | --- |
| N1-C2-C3 | 115.1 |
| C2-C3-C4 | 126.6 |
| C2-C3-C7 | 123.8 |
| C4-C3-C7 | 109.6 |
| C3-C4-S5 | 112.8 |
| C4-S5-C6 | 92.3 |
| S5-C6-C7 | 109.7 |
| C6-C7-F8 | 123.4 |
| C6-C7-C3 | 115.7 |
| F8-C7-C3 | 120.9 |

### NCc1cscc1O

| bond | length (Å) |
| --- | --- |
| N1-C2 | 1.471 |
| C2-C3 | 1.497 |
| C3:C4 | 1.365 |
| C4:S5 | 1.709 |
| S5:C6 | 1.715 |
| C6:C7 | 1.366 |
| C7-O8 | 1.355 |
| C7:C3 | 1.432 |
| N1-H9 | 1.011 |
| N1-H10 | 1.012 |
| C2-H11 | 1.092 |
| C2-H12 | 1.093 |
| C4-H13 | 1.077 |
| C6-H14 | 1.076 |
| O8-H15 | 0.975 |

| angle | value (degrees) |
| --- | --- |
| N1-C2-C3 | 109.6 |
| C2-C3-C4 | 126.1 |
| C2-C3-C7 | 122.4 |
| C4-C3-C7 | 111.6 |
| C3-C4-S5 | 112.1 |
| C4-S5-C6 | 92.2 |
| S5-C6-C7 | 111.1 |
| C6-C7-O8 | 124.0 |
| C6-C7-C3 | 113.0 |
| O8-C7-C3 | 123.1 |

### Nc1ccsc1

| bond | length (Å) |
| --- | --- |
| N1-C2 | 1.401 |
| C2:C3 | 1.426 |
| C3:C4 | 1.364 |
| C4:S5 | 1.707 |
| S5:C6 | 1.715 |
| C6:C2 | 1.369 |
| N1-H7 | 1.007 |
| N1-H8 | 1.007 |
| C3-H9 | 1.080 |
| C4-H10 | 1.076 |
| C6-H11 | 1.077 |

| angle | value (degrees) |
| --- | --- |
| N1-C2-C3 | 122.3 |
| N1-C2-C6 | 125.6 |
| C3-C2-C6 | 112.0 |
| C2-C3-C4 | 112.5 |
| C3-C4-S5 | 111.9 |
| C4-S5-C6 | 91.9 |
| S5-C6-C2 | 111.7 |

### Nc1cscc1-c1ccccc1

| bond | length (Å) |
| --- | --- |
| N1-C2 | 1.401 |
| C2:C3 | 1.368 |
| C3:S4 | 1.713 |
| S4:C5 | 1.704 |
| C5:C6 | 1.371 |
| C6-C7 | 1.474 |
| C7:C8 | 1.399 |
| C8:C9 | 1.391 |
| C9:C10 | 1.390 |
| C10:C11 | 1.391 |
| C11:C12 | 1.389 |
| C6:C2 | 1.436 |
| C12:C7 | 1.398 |
| N1-H13 | 1.007 |
| N1-H14 | 1.009 |
| C3-H15 | 1.077 |
| C5-H16 | 1.077 |
| C8-H17 | 1.081 |
| C9-H18 | 1.081 |
| C10-H19 | 1.081 |
| C11-H20 | 1.081 |
| C12-H21 | 1.082 |

| angle | value (degrees) |
| --- | --- |
| N1-C2-C3 | 124.9 |
| N1-C2-C6 | 122.9 |
| C3-C2-C6 | 112.2 |
| C2-C3-S4 | 111.9 |
| C3-S4-C5 | 91.8 |
| S4-C5-C6 | 112.6 |
| C5-C6-C7 | 123.7 |
| C5-C6-C2 | 111.4 |
| C7-C6-C2 | 124.9 |
| C6-C7-C8 | 121.2 |
| C6-C7-C12 | 120.2 |
| C8-C7-C12 | 118.6 |
| C7-C8-C9 | 120.5 |
| C8-C9-C10 | 120.3 |